Relaxed molecules: calculated positions (Å); atoms in the order of the SMILES, hydrogens last

COc1cc(B(O)O)[nH]n1

Bonds of each atom but hydrogen, with their lengths:
C1: O2 1.422, H11 1.084, H12 1.088, H13 1.089
O2: C1 1.422, C3 1.343
C3: O2 1.343, C4 1.407, N10 1.328
C4: C3 1.407, C5 1.384, H14 1.074
C5: C4 1.384, B6 1.547, N9 1.357
B6: C5 1.547, O7 1.360, O8 1.370
O7: B6 1.360, H15 0.958
O8: B6 1.370, H16 0.957
N9: C5 1.357, N10 1.347, H17 1.001
N10: C3 1.328, N9 1.347

Aromatic bonds: C3:C4, C3:N10, C4:C5, C5:N9, N9:N10

atom	x (Å)	y (Å)	z (Å)
C1	0.534	2.354	2.523
O2	1.180	1.247	1.907
C3	0.478	0.666	0.921
C4	0.914	-0.442	0.171
C5	-0.120	-0.692	-0.714
B6	-0.317	-1.751	-1.824
O7	0.672	-2.661	-2.034
O8	-1.493	-1.685	-2.523
N9	-1.064	0.245	-0.446
N10	-0.725	1.088	0.549
H11	1.212	2.699	3.295
H12	-0.416	2.051	2.959
H13	0.349	3.145	1.797
H14	1.842	-0.975	0.262
H15	0.509	-3.294	-2.734
H16	-1.607	-2.345	-3.207
H17	-1.949	0.353	-0.902

CC#Cc1cccc(/C=C\COC)c1

Bonds of each atom but hydrogen, with their lengths:
C1: C2 1.458, H15 1.089, H16 1.088, H17 1.088
C2: C1 1.458, C3 1.209
C3: C2 1.209, C4 1.432
C4: C3 1.432, C5 1.399, C14 1.398
C5: C4 1.399, C6 1.388, H18 1.081
C6: C5 1.388, C7 1.390, H19 1.081
C7: C6 1.390, C8 1.398, H20 1.082
C8: C7 1.398, C9 1.471, C14 1.395
C9: C8 1.471, C10 1.340, H21 1.085
C10: C9 1.340, C11 1.494, H22 1.082
C11: C10 1.494, O12 1.420, H23 1.096, H24 1.096
O12: C11 1.420, C13 1.410
C13: O12 1.410, H25 1.094, H26 1.095, H27 1.086
C14: C4 1.398, C8 1.395, H28 1.081

Double bond: C9=C10
Triple bond: C2#C3
Aromatic bonds: C4:C5, C4:C14, C5:C6, C6:C7, C7:C8, C8:C14

C9=C10 Z: C8 and C11 on the same side

atom	x (Å)	y (Å)	z (Å)
C1	-0.287	-0.112	4.599
C2	-0.723	0.006	3.213
C3	-1.089	0.104	2.065
C4	-1.511	0.214	0.701
C5	-2.855	0.035	0.357
C6	-3.252	0.158	-0.967
C7	-2.318	0.445	-1.955
C8	-0.966	0.599	-1.634
C9	0.002	0.879	-2.706
C10	1.255	0.412	-2.795
C11	1.887	-0.538	-1.830
O12	2.626	0.189	-0.860
C13	3.184	-0.681	0.099
C14	-0.576	0.501	-0.298
H15	-0.111	-1.155	4.860
H16	-1.043	0.283	5.275
H17	0.637	0.439	4.761
H18	-3.575	-0.189	1.131
H19	-4.293	0.031	-1.231
H20	-2.632	0.538	-2.986
H21	-0.361	1.509	-3.511
H22	1.857	0.721	-3.639
H23	1.123	-1.146	-1.333
H24	2.562	-1.218	-2.362
H25	3.852	-1.410	-0.370
H26	2.401	-1.220	0.643
H27	3.751	-0.072	0.797
H28	0.456	0.674	-0.025

CC(=O)NC(=O)NC=O

Bonds of each atom but hydrogen, with their lengths:
C1: C2 1.497, H10 1.084, H11 1.087, H12 1.088
C2: C1 1.497, O3 1.208, N4 1.405
O3: C2 1.208
N4: C2 1.405, C5 1.365, H13 1.016
C5: N4 1.365, O6 1.207, N7 1.411
O6: C5 1.207
N7: C5 1.411, C8 1.371, H14 1.007
C8: N7 1.371, O9 1.210, H15 1.097
O9: C8 1.210

Double bonds: C2=O3, C5=O6, C8=O9

atom	x (Å)	y (Å)	z (Å)
C1	-0.142	2.426	-0.540
C2	0.603	1.220	-1.022
O3	1.408	1.247	-1.922
N4	0.363	-0.018	-0.402
C5	-0.488	-0.282	0.632
O6	-1.197	0.503	1.213
N7	-0.505	-1.636	1.027
C8	0.206	-2.703	0.541
O9	1.009	-2.663	-0.363
H10	0.169	3.266	-1.150
H11	0.071	2.610	0.510
H12	-1.216	2.268	-0.615
H13	0.895	-0.801	-0.772
H14	-1.140	-1.804	1.790
H15	-0.035	-3.631	1.075

C=C(C)C[SiH2]NC(C)=O

Bonds of each atom but hydrogen, with their lengths:
C1: C2 1.337, H10 1.081, H11 1.082
C2: C1 1.337, C3 1.500, C4 1.501
C3: C2 1.500, H12 1.093, H13 1.087, H14 1.092
C4: C2 1.501, Si5 1.870, H15 1.090, H16 1.094
Si5: C4 1.870, N6 1.749, H17 1.472, H18 1.478
N6: Si5 1.749, C7 1.367, H19 1.006
C7: N6 1.367, C8 1.506, O9 1.221
C8: C7 1.506, H20 1.090, H21 1.084, H22 1.090
O9: C7 1.221

Double bonds: C1=C2, C7=O9

atom	x (Å)	y (Å)	z (Å)
C1	0.809	1.750	-0.580
C2	0.471	0.793	-1.450
C3	1.450	0.238	-2.441
C4	-0.903	0.190	-1.462
Si5	-0.991	-1.406	-0.492
N6	-0.333	-1.213	1.117
C7	-0.847	-0.254	1.944
C8	-0.126	-0.016	3.245
O9	-1.832	0.384	1.607
H10	0.090	2.146	0.124
H11	1.810	2.161	-0.566
H12	1.105	0.423	-3.461
H13	2.434	0.684	-2.322
H14	1.544	-0.845	-2.334
H15	-1.631	0.867	-1.014
H16	-1.225	-0.022	-2.486
H17	-2.377	-1.899	-0.433
H18	-0.126	-2.447	-1.087
H19	0.502	-1.683	1.422
H20	0.128	-0.956	3.734
H21	-0.751	0.584	3.896
H22	0.800	0.522	3.041